## Conformers (computed, gas phase, atoms numbered as in the SMILES, hydrogens last, from a machine-learned potential, ±0.004 eV)

### F/N=C/C=C\c1cccs1

conformer  shape                               energy above the lowest (eV)
1          N2-C3-C4-C5 -172°; C4-C5-C6-C7 35°  0.000
2          N2-C3-C4-C5 10°; C4-C5-C6-C7 -7°    0.132

16
F/N=C/C=C\c1cccs1 conformer 1, 0.000 eV
F 4.084 0.064 -0.157
N 3.260 -0.993 -0.590
C 2.058 -0.735 -0.235
C 1.039 -1.718 -0.539
C -0.282 -1.528 -0.363
C -0.931 -0.290 0.044
C -0.612 1.013 -0.256
C -1.510 1.950 0.316
C -2.503 1.347 1.036
S -2.354 -0.354 1.016
H 1.825 0.176 0.303
H 1.393 -2.674 -0.899
H -0.935 -2.374 -0.539
H 0.207 1.286 -0.904
H -1.430 3.018 0.191
H -3.310 1.813 1.575

16
F/N=C/C=C\c1cccs1 conformer 2, 0.132 eV
F -2.780 1.262 -2.212
N -1.890 0.742 -1.249
C -2.277 1.146 -0.098
C -1.606 0.823 1.147
C -0.418 0.233 1.418
C 0.638 -0.300 0.590
C 0.777 -0.517 -0.766
C 2.032 -1.074 -1.106
C 2.836 -1.281 -0.017
S 2.071 -0.802 1.426
H -3.170 1.760 -0.042
H -2.169 1.141 2.013
H -0.203 0.163 2.479
H 0.000 -0.288 -1.474
H 2.326 -1.315 -2.115
H 3.832 -1.690 0.004

### F/N=C\C=C/c1cccs1

conformer  shape                               energy above the lowest (eV)
1          N2-C3-C4-C5 -168°; C4-C5-C6-C7 34°  0.000
2          N2-C3-C4-C5 53°; C4-C5-C6-C7 7°     0.193

16
F/N=C\C=C/c1cccs1 conformer 1, 0.000 eV
F -3.837 -1.580 -0.555
N -2.587 -1.904 -1.127
C -1.655 -1.324 -0.467
C -1.781 -0.519 0.731
C -0.785 0.240 1.228
C 0.501 0.495 0.599
C 0.821 0.619 -0.733
C 2.195 0.890 -0.949
C 2.900 0.978 0.219
S 1.898 0.740 1.581
H -0.675 -1.535 -0.879
H -2.718 -0.577 1.262
H -0.951 0.716 2.187
H 0.086 0.565 -1.521
H 2.638 1.027 -1.923
H 3.951 1.170 0.347

16
F/N=C\C=C/c1cccs1 conformer 2, 0.193 eV
F -1.660 -1.574 -0.623
N -0.812 -2.060 -1.634
C -0.275 -1.085 -2.262
C -0.440 0.359 -2.105
C -0.328 1.113 -0.996
C 0.038 0.742 0.355
C 0.505 -0.435 0.897
C 0.789 -0.332 2.278
C 0.533 0.917 2.778
S -0.043 1.969 1.568
H 0.344 -1.447 -3.076
H -0.614 0.880 -3.038
H -0.489 2.176 -1.140
H 0.643 -1.340 0.328
H 1.160 -1.147 2.879
H 0.649 1.264 3.791